**Calculated bonds broken and formed (isolated molecules, 298.15 K, bond dissociation enthalpies in kcal/mol, machine-learned potential, ±0.5 kcal/mol)**

CC(=O)Oc1ccc(O)cc1 + Cl -> O=C(CCl)Oc1ccc(O)cc1 + [H][H]; broken C-H in CC(=O)Oc1ccc(O)cc1 98.5, Cl-H in Cl 103.0; formed C-Cl in O=C(CCl)Oc1ccc(O)cc1 76.1, H-H in [H][H] 104.1; ΔH 201.5 - 180.2 = 21.3 kcal/mol